## Calculated conformers (gas phase, atoms numbered as in the SMILES, hydrogens last, from a machine-learned potential, ±0.1 kcal/mol)

### O=C(O)O/N=C\c1nnsn1

conformer	shape	energy above the lowest (kcal/mol)
1	O1-C2-O3-H12 180°; O1-C2-O4-N5 -180°; C2-O4-N5-C6 -180°; N5-C6-C7-N8 180°; hydrogen bond O3-H···N5 1.87 Å	0.00
2	O1-C2-O3-H12 0°; O1-C2-O4-N5 0°; C2-O4-N5-C6 180°; N5-C6-C7-N8 180°	1.07
3	O1-C2-O3-H12 -180°; O1-C2-O4-N5 180°; C2-O4-N5-C6 180°; N5-C6-C7-N8 0°; hydrogen bond O3-H···N5 1.87 Å	1.34
4	O1-C2-O3-H12 0°; O1-C2-O4-N5 0°; C2-O4-N5-C6 -180°; N5-C6-C7-N8 0°	2.04

### O=C(O)ON[C@@]12CCNCCC[C@@H]1C[C@@H]2/C=N/O

conformer	shape	energy above the lowest (kcal/mol)
1	O1-C2-O3-H19 -2°; O1-C2-O4-N5 2°; C2-O4-N5-C6 107°; O4-N5-C6-C7 64°; C14-C15-C16-N17 140°; hydrogen bond N5-H···O1 2.04 Å	0.00
2	O1-C2-O3-H19 -180°; O1-C2-O4-N5 178°; C2-O4-N5-C6 -123°; O4-N5-C6-C7 -179°; C14-C15-C16-N17 142°; hydrogen bond N5-H···N9 2.15 Å	0.06
3	O1-C2-O3-H19 1°; O1-C2-O4-N5 0°; C2-O4-N5-C6 112°; O4-N5-C6-C7 66°; C14-C15-C16-N17 -1°; hydrogen bond N5-H···O1 2.03 Å	0.07
4	O1-C2-O3-H19 179°; O1-C2-O4-N5 178°; C2-O4-N5-C6 -118°; O4-N5-C6-C7 -176°; C14-C15-C16-N17 -3°	0.21
5	O1-C2-O3-H19 1°; O1-C2-O4-N5 -1°; C2-O4-N5-C6 117°; O4-N5-C6-C7 -178°; C14-C15-C16-N17 0°; hydrogen bond N5-H···O1 2.03 Å	0.45